# Geometry, calculated (isolated molecules, Å, at the energy minimum)

16
C6H8N2
N -0.0130 -2.6056 -0.0925
N -0.4254 1.9387 -1.6926
H -0.2652 1.5652 -2.6133
C -0.2173 -0.3279 -0.8762
H 0.6477 0.9865 2.6328
C 0.0101 -1.2309 0.1605
C -0.1343 1.0457 -0.6567
H -0.4596 -0.6984 -1.8654
C 0.1782 1.5216 0.6179
C 0.3250 -0.7523 1.4336
H 0.5109 -1.4471 2.2412
H -0.5990 -2.8720 -0.8660
H 0.0121 2.8387 -1.5872
C 0.4044 0.6171 1.6461
H 0.2349 2.5866 0.7978
H -0.2095 -3.1659 0.7200
SMILES: Nc1cccc(N)c1